**Conformers, computed (gas phase, atoms numbered as in the SMILES, hydrogens last, from a machine-learned potential, ±0.4 kJ/mol)**

**C=C[C@H]1CCN(S(C)(=O)=O)C1**

| conformer | shape | ΔE (kJ/mol) |
| --- | --- | --- |
| 1 | C1-C2-C3-C4 124°; C5-N6-S7-C8 73° | 0.00 |
| 2 | C1-C2-C3-C4 5°; C5-N6-S7-C8 74° | 2.67 |
| 3 | C1-C2-C3-C4 5°; C5-N6-S7-C8 72° | 2.70 |
| 4 | C1-C2-C3-C4 5°; C5-N6-S7-C8 -73° | 3.66 |
| 5 | C1-C2-C3-C4 -124°; C5-N6-S7-C8 76° | 4.12 |

**C=CN1CC[C@H](C(C)(C)C)C1**

| conformer | shape | ΔE (kJ/mol) |
| --- | --- | --- |
| 1 | C1-C2-N3-C4 -157°; C5-C6-C7-C8 -179° | 0.00 |
| 2 | C1-C2-N3-C4 11°; C5-C6-C7-C8 -177° | 1.51 |
| 3 | C1-C2-N3-C4 146°; C5-C6-C7-C8 -177° | 2.47 |
| 4 | C1-C2-N3-C4 11°; C5-C6-C7-C8 -179° | 6.33 |
| 5 | C1-C2-N3-C4 -162°; C5-C6-C7-C8 178° | 7.08 |

**C=CN1CC[C@H](N)C1**

| conformer | shape | ΔE (kJ/mol) |
| --- | --- | --- |
| 1 | C1-C2-N3-C4 161°; C5-C6-N7-H17 -174° | 0.00 |
| 2 | C1-C2-N3-C4 -157°; C5-C6-N7-H17 -63° | 1.72 |
| 3 | C1-C2-N3-C4 11°; C5-C6-N7-H17 66° | 2.10 |
| 4 | C1-C2-N3-C4 1°; C5-C6-N7-H17 -64° | 2.83 |
| 5 | C1-C2-N3-C4 180°; C5-C6-N7-H17 -64° | 3.17 |

**C=CN1CC[C@H](NC(C)=O)C1**

| conformer | shape | ΔE (kJ/mol) |
| --- | --- | --- |
| 1 | C1-C2-N3-C4 13°; C5-C6-N7-C8 78°; C6-N7-C8-C9 -173° | 0.00 |
| 2 | C1-C2-N3-C4 12°; C5-C6-N7-C8 168°; C6-N7-C8-C9 174° | 2.79 |
| 3 | C1-C2-N3-C4 -160°; C5-C6-N7-C8 80°; C6-N7-C8-C9 -177° | 5.28 |
| 4 | C1-C2-N3-C4 -158°; C5-C6-N7-C8 168°; C6-N7-C8-C9 173° | 5.71 |
| 5 | C1-C2-N3-C4 162°; C5-C6-N7-C8 171°; C6-N7-C8-C9 179° | 5.97 |